Computed interaction energies (isolated molecules, molecules kept rigid in the shapes that they have in contact, zero with the same shapes far apart, machine-learned potential, ±0.1 kcal/mol):

O/C(=C/Cl)CBr and CNC, H···N

distance (Å): interaction energy (kcal/mol)
1.33: -5.3
1.53: -12.9
1.73: -14.6
1.93: -13.7
2.13: -11.9
2.43: -9.1
2.73: -6.7
3.23: -3.9
3.73: -2.3
4.73: -0.9
5.73: -0.4
7.73: -0.2

C=CC(=O)OC and C=C, C···C

3.09: -1.0
3.29: -2.3
3.49: -2.6
3.69: -2.4
3.89: -2.1
4.19: -1.6
4.49: -1.2
4.99: -0.7
5.49: -0.4
6.49: -0.2
7.49: -0.1
9.49: 0.0

CC=O and C1=CCC=C1, C···C

2.88: -1.8
3.08: -3.5
3.28: -3.9
3.48: -3.7
3.68: -3.2
3.98: -2.5
4.28: -1.9
4.78: -1.1
5.28: -0.7
6.28: -0.3
7.28: -0.2
9.28: -0.1

COC/C=C/Br and FC(F)F, O···C

2.68: -1.7
2.88: -4.0
3.08: -4.5
3.28: -4.2
3.48: -3.7
3.78: -2.9
4.08: -2.2
4.58: -1.4
5.08: -0.9
6.08: -0.5
7.08: -0.3
9.08: -0.1